One bond to hydrogen stretched or pressed: calculated positions (bohr) and forces (hartree/bohr, ±0.00018); atoms in the order of the SMILES, hydrogens last

molecule,bond,relaxed length (bohr),length (bohr),"force on H, away from its neighbour (hartree/bohr)",energy above the relaxed shape (hartree)
N/C=C\[C@@H](O)CC(=O)O,C4–H14,2.074,1.907,0.0691,0.0053
C[Si](C)(C)[C@@H]1C(=O)N[C@H]1[SiH3],C3–H15,2.062,2.472,-0.0765,0.0192

N/C=C\[C@@H](O)CC(=O)O

atom x y z Fx Fy Fz
N1 -0.526 -2.728 -5.007 -0.0002 -0.0003 -0.0001
C2 1.102 -0.722 -4.608 -0.0002 0.0000 -0.0002
C3 1.246 0.651 -2.484 0.0021 0.0007 -0.0004
C4 -0.333 0.153 -0.190 0.0614 -0.0166 0.0124
O5 -0.301 -2.490 0.364 0.0006 -0.0021 0.0004
C6 0.643 1.655 2.058 0.0017 0.0003 -0.0001
C7 -0.919 1.258 4.389 0.0002 0.0004 0.0007
O8 -2.569 -0.300 4.636 -0.0004 -0.0003 -0.0002
O9 -0.273 2.846 6.262 -0.0003 -0.0001 0.0001
H10 -1.051 -3.613 -3.402 0.0001 0.0000 0.0001
H11 0.000 -3.926 -6.380 0.0001 0.0000 -0.0001
H12 2.262 -0.215 -6.214 -0.0001 0.0000 0.0001
H13 2.534 2.234 -2.444 0.0001 -0.0002 -0.0002
H14 -2.137 0.673 -0.525 -0.0655 0.0182 -0.0123
H15 -1.448 -2.712 1.762 -0.0001 -0.0001 0.0000
H16 0.682 3.673 1.636 0.0001 -0.0002 0.0002
H17 2.578 1.085 2.489 0.0001 0.0002 0.0001
H18 -1.337 2.429 7.686 0.0002 0.0000 -0.0004

C[Si](C)(C)[C@@H]1C(=O)N[C@H]1[SiH3]

atom x y z Fx Fy Fz
C1 -1.914 3.454 -2.355 -0.0003 -0.0001 0.0006
Si2 -0.949 0.065 -2.158 0.0022 0.0030 0.0005
C3 0.473 -1.044 -5.176 0.0501 0.0388 -0.0181
C4 -3.702 -1.952 -1.267 0.0003 -0.0003 -0.0009
C5 1.511 -0.271 0.394 -0.0001 -0.0004 0.0001
C6 1.936 -3.019 1.213 -0.0001 0.0010 0.0000
O7 2.708 -4.910 0.210 0.0001 -0.0006 -0.0002
N8 1.026 -2.542 3.586 -0.0001 -0.0006 0.0007
C9 0.615 0.181 3.178 0.0001 -0.0001 0.0001
Si10 2.709 2.295 5.115 -0.0004 0.0001 0.0000
H11 -2.677 4.126 -0.560 0.0000 -0.0002 -0.0003
H12 -3.370 3.719 -3.790 -0.0001 0.0001 -0.0002
H13 -0.315 4.657 -2.850 0.0001 -0.0002 -0.0001
H14 -0.910 -1.040 -6.705 0.0028 0.0022 -0.0015
H15 2.363 0.394 -5.862 -0.0584 -0.0446 0.0211
H16 1.187 -2.963 -4.952 0.0034 0.0014 -0.0012
H17 -3.142 -3.933 -1.153 -0.0001 -0.0003 0.0001
H18 -4.500 -1.409 0.555 0.0002 0.0002 0.0000
H19 -5.199 -1.797 -2.675 -0.0001 0.0000 0.0000
H20 3.272 0.673 -0.118 0.0000 0.0000 -0.0002
H21 0.784 -3.675 5.096 0.0001 0.0004 -0.0005
H22 -1.381 0.703 3.322 0.0000 0.0000 0.0000
H23 5.355 1.562 4.641 0.0002 -0.0001 -0.0001
H24 2.129 2.012 7.830 0.0000 0.0000 0.0001
H25 2.303 4.954 4.366 0.0000 -0.0001 0.0000